Reaction enthalpies from bond strengths, calculated (gas phase, 298.15 K, bond dissociation enthalpies in kJ/mol, ±2 kJ/mol)

CCC1C=CCCC1 + BrBr → Br + CC(Br)C1C=CCCC1; broken H-C in CCC1C=CCCC1 413.8, Br-Br in BrBr 192.5; formed H-Br in Br 364.7, C-Br in CC(Br)C1C=CCCC1 297.6; ΔH 606.3 - 662.3 = -56.0 kJ/mol

FC1CCCC1 + ClCl → Cl + FC1(Cl)CCCC1; broken H-C in FC1CCCC1 411.7, Cl-Cl in ClCl 242.0; formed H-Cl in Cl 431.1, C-Cl in FC1(Cl)CCCC1 357.6; ΔH 653.7 - 788.7 = -135.0 kJ/mol